Computed proton affinities (gas phase, 298.15 K, ±0.5 kcal/mol)

N#CC1CC([N+](=O)[O-])C(=O)O1:

ion formed	atom	proton affinity (kcal/mol)
N#CC1CC([N+](=O)[O-])C(=[OH+])O1	O	180.9
[NH+]#CC1CC([N+](=O)[O-])C(=O)O1	N	180.1
N#CC1CC([N+](=O)[O-])C(=O)[OH+]1	O	158.0

N#CC1CC([N+](=O)[O-])OC1=O:

ion formed	atom	proton affinity (kcal/mol)
[NH+]#CC1CC([N+](=O)[O-])OC1=O	N	181.4
N#CC1CC([N+](=O)[O-])OC1=[OH+]	O	175.3

N#CC1CCC(=O)O1:

ion formed	atom	proton affinity (kcal/mol)
N#CC1CCC(=[OH+])O1	O	189.2
[NH+]#CC1CCC(=O)O1	N	179.9

NC(=O)C1CC(Br)OC1=O:

ion formed	atom	proton affinity (kcal/mol)
NC(=[OH+])C1CC(Br)OC1=O	O	204.6

NC(=O)C1CC(C(=O)O)OC1=O:

ion formed	atom	proton affinity (kcal/mol)
NC(=[OH+])C1CC(C(=O)O)OC1=O	O	207.8
NC(=O)C1CC(C(=O)O)[OH+]C1=O	O	183.9

NC(=O)C1CC(C(N)=O)C(=O)O1:

ion formed	atom	proton affinity (kcal/mol)
NC(=O)C1CC(C(N)=[OH+])OC1=O	O	217.6
NC(=O)C1CC(C(N)=[OH+])C(=O)O1	O	217.2

NC(=O)C1CC(C2CC2)OC1=O:

ion formed	atom	proton affinity (kcal/mol)
NC(=[OH+])C1CC(C2CC2)OC1=O	O	212.1
NC(=O)C1CC(C2CC2)OC1=[OH+]	O	210.7
NC(=O)C1CC(C2CC2)[OH+]C1=O	O	185.7

NC(=O)C1CC(C=O)C(=O)O1:

ion formed	atom	proton affinity (kcal/mol)
NC(=[OH+])C1CC(C=O)C(=O)O1	O	206.9
NC(=O)C1CC(C=O)C(=[OH+])O1	O	199.4

NC(=O)C1CC(Cc2ccccc2)C(=O)O1:

ion formed	atom	proton affinity (kcal/mol)
NC(=[OH+])C1CC(Cc2ccccc2)C(=O)O1	O	208.9
NC(=O)C1CC(Cc2ccccc2)C(=[OH+])O1	O	206.7

NC(=O)C1CC(Cc2ccccc2)OC1=O:

ion formed	atom	proton affinity (kcal/mol)
NC(=O)C1CC(Cc2ccccc2)OC1=[OH+]	O	212.7
NC(=[OH+])C1CC(Cc2ccccc2)OC1=O	O	211.1
NC(=O)C1CC(Cc2ccccc2)[OH+]C1=O	O	186.2

NC(=O)C1CC(Cl)C(=O)O1:

ion formed	atom	proton affinity (kcal/mol)
NC(=[OH+])C1CC(Cl)C(=O)O1	O	199.6
NC(=O)C1CC(Cl)C(=[OH+])O1	O	195.0

NC(=O)C1CC(F)OC1=O:

ion formed	atom	proton affinity (kcal/mol)
NC(=[OH+])C1CC(F)OC1=O	O	203.6